# Electron affinities of radicals, calculated (gas phase, 298.15 K, machine-learned potential, ±0.5 kcal/mol)

radical	anion	electron affinity (kcal/mol)
Cc1coc(C([O])=O)n1	Cc1coc(C(=O)[O-])n1	88.6